## Enthalpies of isomers, calculated (isolated molecules, 298.15 K)

### C6H5F3N2O2 (±0.01 eV)

isomer,enthalpy above the lowest of these (eV)
N#CC/C=N\C(=O)COC(F)(F)F,0.026
N#CC/C=N/C(=O)COC(F)(F)F,0.000

### C12H10N6S (±0.013 eV)

isomer,enthalpy above the lowest of these (eV)
CCc1ccc(/N=C/c2nccnn2)c2nnsc12,0.000
CCc1ccc(/N=C\c2nccnn2)c2nnsc12,0.059

### C11H13N3O3 (±0.012 eV)

isomer,enthalpy above the lowest of these (eV)
CC(=O)Nc1cc[nH]c1/C=C/C=N\OC(C)=O,0.177
CC(=O)Nc1cc[nH]c1/C=C\C=N\OC(C)=O,0.000
CC(=O)Nc1cc[nH]c1/C=C\C=N/OC(C)=O,0.288
CC(=O)Nc1cc[nH]c1/C=C/C=N/OC(C)=O,0.191

### C12H15ClO (±0.03 eV)

isomer,enthalpy above the lowest of these (eV)
COc1ccc([C@@H](Cl)CC2CC2)cc1,1.502
CC(=O)CC[C@@H](Cl)c1ccc(C)cc1,0.000
Cl[C@@H]1CCC[C@H](Cc2ccccc2)O1,0.282
OCC[C@@H]1Cc2ccccc2[C@@H](Cl)C1,0.041
CC(C)(C)CC(=O)c1cccc(Cl)c1,0.083
Clc1cccc(OC2CCCCC2)c1,0.303
COc1ccc(C[C@@H](Cl)C2CC2)cc1,1.445
CC(C)(C)c1cccc(C(=O)CCl)c1,0.195

### C10H8N2O5 (±0.012 eV)

isomer,enthalpy above the lowest of these (eV)
O=C(O)CC(=O)/N=C\c1ccc([N+](=O)[O-])cc1,0.180
O=C(O)CC(=O)/N=C/c1ccc([N+](=O)[O-])cc1,0.000

### C9H16F3NO (±0.01 eV)

isomer,enthalpy above the lowest of these (eV)
CN(C)[C@@H]1CCCC[C@H]1OC(F)(F)F,0.000
CN(C)[C@@H]1CCCC[C@@H]1OC(F)(F)F,0.031

### C6H16N6O2 (±0.01 eV)

isomer,enthalpy above the lowest of these (eV)
NCO[C@@H](NN)N1CN[C@@H](/C=N/O)C1,0.002
NCO[C@@H](NN)N1CN[C@H](/C=N/O)C1,0.000
NCO[C@@H](NN)N1CN[C@H](/C=N\O)C1,0.031
NCO[C@@H](NN)N1CN[C@@H](/C=N\O)C1,0.017

### C10H10F3NO (±0.011 eV)

isomer,enthalpy above the lowest of these (eV)
Cc1ccc([C@@H]2N[C@@H]2OC(F)(F)F)cc1,0.000
Cc1ccc([C@@H]2N[C@H]2OC(F)(F)F)cc1,0.030